Isomers of C11H11FO3S (calculated, isolated molecules, 298.15 K, ±0.011 eV):

isomer: relative enthalpy (eV)
C[S@@](=O)COC(=O)/C=C/c1ccc(F)cc1: 0.000
C[S@@](=O)COC(=O)/C=C\c1ccc(F)cc1: 0.151